Calculated isomers of C8H13NO (gas phase, 298.15 K, ±1.9 kJ/mol)

isomer	ΔH relative to the lowest isomer listed (kJ/mol)
C=C/C=C/C(=O)CN(C)C	34.3
NC/C=C/C(=O)CC1CC1	32.8
C=CCCC(=O)/C=C/CN	5.0
C=CC/C=C/C(=O)CCN	0.0